## Vibrations (calculated, isolated molecules, harmonic)

### CC(C)[C@@H](C#Cc1nnn[nH]1)[P@](C)O/N=C\c1cnon1, C11H14N7O2P

Harmonic vibrations (cm^-1): 21, 32, 45, 52, 65, 72, 74, 86, 93, 130, 149, 162, 176, 210, 221, 238, 243, 262, 279, 314, 322, 337, 361, 390, 420, 444, 505, 532, 538, 580, 640, 661, 678, 693, 701, 718, 738, 752, 766, 841, 872, 886, 899, 900, 912, 928, 937, 937, 953, 966, 980, 1006, 1013, 1015, 1058, 1076, 1099, 1106, 1119, 1163, 1209, 1221, 1225, 1259, 1290, 1317, 1321, 1356, 1374, 1390, 1412, 1416, 1429, 1444, 1450, 1460, 1466, 1494, 1501, 1514, 1517, 1569, 1578, 1670, 2296, 3017, 3034, 3035, 3037, 3040, 3112, 3115, 3119, 3120, 3126, 3143, 3211, 3305, 3517
Zero-point energy: 163.6 kcal/mol
Entropy at 298.15 K (vibrations below 60 cm^-1 counted as 60): 636.1 J/(mol K)
Rotational constants (GHz): 0.287, 0.258, 0.150

### CC(C)[C@@H](C#N)OC(=O)c1nnn(C(=O)O)c1Cl, C9H9ClN4O4

Harmonic vibrations (cm^-1): 18, 32, 54, 58, 70, 81, 89, 131, 151, 178, 216, 223, 226, 251, 262, 276, 298, 330, 359, 378, 402, 455, 503, 568, 606, 625, 650, 660, 666, 696, 749, 767, 798, 805, 889, 915, 944, 977, 1005, 1023, 1052, 1091, 1126, 1176, 1182, 1224, 1230, 1254, 1309, 1322, 1342, 1367, 1376, 1399, 1413, 1415, 1433, 1451, 1498, 1502, 1515, 1522, 1577, 1795, 1906, 2294, 3038, 3042, 3051, 3092, 3114, 3119, 3127, 3135, 3636
Zero-point energy: 119.4 kcal/mol
Entropy at 298.15 K (vibrations below 60 cm^-1 counted as 60): 573.3 J/(mol K)
Rotational constants (GHz): 0.886, 0.178, 0.158

### CC(C)[C@@H](C(=O)c1n[nH]cc1NC(=O)CBr)[C@@H](C)CC(F)F, C14H20BrF2N3O2

Harmonic vibrations (cm^-1): 12, 19, 28, 36, 45, 50, 67, 84, 98, 106, 120, 140, 167, 182, 191, 208, 227, 234, 255, 268, 276, 282, 324, 355, 357, 373, 401, 423, 437, 468, 479, 512, 533, 568, 571, 581, 597, 658, 694, 727, 738, 762, 802, 822, 833, 854, 882, 895, 896, 937, 949, 959, 976, 978, 1000, 1006, 1025, 1079, 1081, 1099, 1126, 1153, 1160, 1182, 1182, 1188, 1196, 1214, 1237, 1251, 1256, 1274, 1284, 1312, 1332, 1336, 1356, 1378, 1392, 1401, 1408, 1410, 1416, 1421, 1430, 1441, 1453, 1484, 1490, 1494, 1498, 1499, 1507, 1513, 1518, 1518, 1587, 1628, 1702, 1728, 3028, 3033, 3039, 3042, 3046, 3050, 3060, 3087, 3100, 3105, 3112, 3113, 3115, 3118, 3122, 3135, 3181, 3311, 3525, 3672
Zero-point energy: 213.1 kcal/mol
Entropy at 298.15 K (vibrations below 60 cm^-1 counted as 60): 680.2 J/(mol K)
Rotational constants (GHz): 0.251, 0.134, 0.114

### CC(C)[C@@H](C(=O)c1n[nH]cc1NC(=O)CBr)[C@H](C)CC(F)F, C14H20BrF2N3O2

Harmonic vibrations (cm^-1): 12, 21, 25, 42, 46, 60, 78, 85, 92, 103, 124, 141, 157, 175, 188, 206, 226, 236, 237, 257, 269, 304, 332, 354, 356, 368, 404, 425, 429, 481, 487, 512, 526, 568, 570, 578, 587, 659, 693, 727, 739, 770, 800, 823, 827, 848, 879, 892, 896, 937, 946, 960, 975, 976, 990, 1010, 1029, 1075, 1081, 1101, 1125, 1150, 1159, 1182, 1182, 1184, 1197, 1202, 1237, 1251, 1252, 1279, 1305, 1318, 1327, 1340, 1365, 1379, 1393, 1398, 1408, 1411, 1419, 1425, 1426, 1453, 1459, 1484, 1491, 1493, 1498, 1502, 1504, 1509, 1514, 1521, 1586, 1628, 1706, 1728, 3027, 3030, 3042, 3044, 3049, 3060, 3066, 3094, 3100, 3105, 3112, 3115, 3118, 3120, 3132, 3132, 3181, 3310, 3522, 3672
Zero-point energy: 213.2 kcal/mol
Entropy at 298.15 K (vibrations below 60 cm^-1 counted as 60): 680.4 J/(mol K)
Rotational constants (GHz): 0.306, 0.124, 0.109

### CC(C)[C@@H](C(C)(C)[C@@H]1[C@H](Cl)CN[C@@H]1C(=O)O)S(C)(=O)=O, C13H24ClNO4S

Harmonic vibrations (cm^-1): 41, 53, 61, 89, 99, 108, 129, 139, 177, 181, 190, 206, 212, 218, 226, 232, 255, 264, 271, 289, 310, 314, 323, 337, 355, 366, 384, 396, 433, 460, 469, 486, 522, 563, 595, 629, 645, 661, 723, 752, 759, 769, 825, 835, 858, 868, 899, 926, 933, 951, 968, 974, 978, 981, 988, 1004, 1020, 1030, 1040, 1058, 1118, 1125, 1134, 1139, 1161, 1170, 1214, 1217, 1236, 1238, 1248, 1268, 1277, 1298, 1304, 1322, 1338, 1350, 1351, 1355, 1373, 1388, 1391, 1410, 1414, 1416, 1433, 1434, 1440, 1452, 1460, 1466, 1492, 1501, 1506, 1511, 1514, 1515, 1519, 1525, 1528, 1819, 3006, 3039, 3044, 3050, 3053, 3059, 3064, 3067, 3087, 3094, 3113, 3119, 3120, 3121, 3127, 3134, 3136, 3146, 3157, 3164, 3173, 3204, 3497, 3557
Zero-point energy: 235.2 kcal/mol
Entropy at 298.15 K (vibrations below 60 cm^-1 counted as 60): 624.9 J/(mol K)
Rotational constants (GHz): 0.462, 0.216, 0.215

### CC(C)[C@@H]([C@@H](C)Cl)[P@@](CN)c1onc(C(N)=O)c1S(N)(=O)=O, C11H20ClN4O4PS

Harmonic vibrations (cm^-1): 24, 31, 43, 57, 66, 75, 99, 100, 113, 125, 135, 154, 170, 182, 205, 207, 220, 229, 232, 247, 269, 284, 301, 306, 320, 328, 344, 359, 374, 382, 388, 402, 425, 429, 445, 508, 511, 527, 561, 578, 591, 623, 651, 665, 692, 712, 723, 738, 774, 799, 822, 859, 908, 915, 926, 938, 969, 982, 985, 1008, 1016, 1065, 1090, 1096, 1102, 1116, 1126, 1136, 1150, 1156, 1161, 1199, 1214, 1229, 1276, 1284, 1321, 1322, 1349, 1369, 1379, 1399, 1405, 1416, 1423, 1426, 1459, 1481, 1489, 1492, 1493, 1502, 1505, 1514, 1530, 1558, 1611, 1626, 1653, 1760, 2996, 3021, 3029, 3030, 3042, 3046, 3099, 3106, 3121, 3134, 3138, 3142, 3155, 3167, 3426, 3506, 3575, 3595, 3596, 3735
Zero-point energy: 208.1 kcal/mol
Entropy at 298.15 K (vibrations below 60 cm^-1 counted as 60): 692.3 J/(mol K)
Rotational constants (GHz): 0.332, 0.177, 0.165